## Enthalpies of isomers, computed (gas phase, 298.15 K)

### C8H12O5 (±0.2 kcal/mol)

isomer: ΔH relative to the lowest isomer listed (kcal/mol)
CC(=O)OCC(=O)C[C@H](O)[C@H]1CO1: 0.0
CC(=O)OCC(=O)C[C@H](O)[C@@H]1CO1: 0.7

### C17H16O (±0.3 kcal/mol)

C(=C(/Oc1ccccc1)C1CC1)/c1ccccc1: 0.0
C(=C(\Oc1ccccc1)C1CC1)/c1ccccc1: 1.8

### C16H23NO5S (±1 kcal/mol)

CS(=O)(=O)[C@H]1[C@@H]2CO[C@H]([C@@H](O)c3ccccn3)C[C@H]2CC[C@H]1O: 0.0
CS[C@H](CO)[N@]1C[C@@H]1C(=O)[C@]12CC[C@H]1[C@H](C=O)CC[C@@H]2C(=O)O: 33.1
COCS(=O)(=O)c1ccccc1C[C@H]1CC[C@@](/C=N/O)(CO)C1: 53.6

### C12H19N3OS (±0.3 kcal/mol)

CS/C(=C/OCC1(C)CCC1)n1cc(C)nn1: 0.0
CS/C(=C\OCC1(C)CCC1)n1cc(C)nn1: 0.1

### C11H14O2 (±0.6 kcal/mol)

CCc1cc(C)cc(OC(C)=O)c1: 0.0
CC(=O)CCc1cccc(CO)c1: 13.0
C=C(C)C(O)(O)Cc1ccccc1: 15.8
CCOCc1cccc(C(C)=O)c1: 19.2
CCC/C(O)=C/Oc1ccccc1: 29.0
Cc1ccc([C@H](O)/C=C/CO)cc1: 29.9
OCCCO/C=C/c1ccccc1: 34.8
CC#CCC(=O)C(=O)CC1CCC1: 74.1

### C5H8N2O3 (±0.5 kcal/mol)

NC(=O)CC(=O)NCC=O: 0.0
NC(=O)[C@H]1C(=O)N[C@H]1CO: 9.3

### C8H16N2 (±0.5 kcal/mol)

C1CC[C@H]2CNC[C@H]2NC1: 0.0
C1CNC[C@H]2CCN[C@H]2C1: 0.0
CC(C)N1CC[C@H]2N[C@H]2C1: 18.8

### C7H8NO3P (±0.5 kcal/mol)

C=Cc1cccnc1P(=O)(O)O: 0.0
O=[N+]([O-])c1ccc(C[P@H]O)cc1: 111.7
O=[N+]([O-])c1ccc([P@H]CO)cc1: 133.8